Calculated enthalpies of isomers (isolated molecules, 298.15 K):

C7H11BN2O3 (±0.6 kcal/mol)

| isomer | enthalpy above the lowest of these (kcal/mol) |
| --- | --- |
| CCOB(O)/C(=N/O)n1cccc1 | 60.9 |
| Cc1cc(N)c(B(O)O)cc1NO | 37.1 |
| CO[C@H](B(O)O)c1nccnc1C | 24.7 |
| CC(=O)NCn1ccc(B(O)O)c1 | 0.0 |

C5H6O3 (±0.4 kcal/mol)

| isomer | enthalpy above the lowest of these (kcal/mol) |
| --- | --- |
| O=C=C(O)C[C@H]1CO1 | 54.6 |
| C#CC(O)(O)CC=O | 41.3 |
| O=CC(=O)C[C@H]1CO1 | 38.0 |
| O=C=C(CO)CC=O | 26.4 |
| C#C[C@H](O)CC(=O)O | 23.8 |
| CC(=O)OC(C)=C=O | 17.9 |
| COC(=O)CC=C=O | 12.0 |
| CC(=O)C(=C=O)CO | 11.9 |
| CC(=O)C(=O)CC=O | 7.8 |
| CC(=O)OCC=C=O | 7.3 |
| CC(=C=O)CC(=O)O | 1.4 |
| O=C=CCCC(=O)O | 0.0 |

C6H12OS (±0.18 kcal/mol)

| isomer | enthalpy above the lowest of these (kcal/mol) |
| --- | --- |
| O[C@H]1CCCC[C@H]1S | 0.9 |
| O[C@H]1CCCC[C@@H]1S | 0.0 |

C12H12FNO (±0.2 kcal/mol)

| isomer | enthalpy above the lowest of these (kcal/mol) |
| --- | --- |
| C=C(C)CC(=O)/N=C\c1ccc(F)cc1 | 3.0 |
| C=C(C)CC(=O)/N=C/c1ccc(F)cc1 | 0.0 |